Heats of reaction, computed (gas phase, 298.15 K, ±0.5 kcal/mol)

reaction,type,ΔH (kcal/mol)
O=COCC1CC1 + methane (C) → methylcyclopropane (CC1CC1) + methyl formate (COC=O),exchange of groups with methane,5.4
O=COCC1CC1 + chlorine (ClCl) → O=COCC1CC1Cl + hydrogen chloride (Cl),chlorination of a saturated carbon,-27.9